A relaxed molecule, computed positions (Å). Atoms in the order of the SMILES, hydrogens last

atom x y z
C1 -0.697 -4.478 -2.528
C2 0.195 -3.315 -2.223
O3 1.154 -2.969 -2.856
O4 -0.225 -2.668 -1.103
C5 0.514 -1.520 -0.800
N6 0.022 -0.290 -1.396
C7 -0.114 -0.514 0.046
O8 0.733 0.141 0.925
C9 0.352 1.410 1.290
C10 -0.674 2.112 0.667
C11 -0.978 3.398 1.113
C12 -0.270 3.976 2.156
C13 0.761 3.261 2.763
C14 1.074 1.980 2.336
H15 -0.824 -5.093 -1.641
H16 -1.677 -4.105 -2.818
H17 -0.267 -5.057 -3.338
H18 1.580 -1.678 -0.731
H19 0.797 0.334 -1.594
H20 -1.132 -0.631 0.393
H21 -1.219 1.679 -0.159
H22 -1.775 3.945 0.631
H23 -0.513 4.973 2.492
H24 1.320 3.701 3.576
H25 1.864 1.408 2.797

SMILES: CC(=O)O[C@H]1N[C@@H]1Oc1ccccc1